Computed reaction thermochemistry (gas phase, 298.15 K, ±2 kJ/mol)

reaction	type	reaction enthalpy (kJ/mol)	Gibbs energy of reaction (kJ/mol)
CC(C)CC=[N+]=[N-] + C ⇌ CCC + CCC=[N+]=[N-]	exchange of groups with methane	22	13
CC(C)CC=[N+]=[N-] + ClCl ⇌ CC(CCl)CC=[N+]=[N-] + Cl	chlorination of a saturated carbon	-121	-118
CC(C)CC=[N+]=[N-] + C ⇌ C=[N+]=[N-] + CCC(C)C	exchange of groups with methane	16	11
CC(C)CC=[N+]=[N-] + O ⇌ CC(C)CCO + N#N	exchange of diazo nitrogen for water	-235	-232
CC(C)CC=[N+]=[N-] + ClCl ⇌ CC(C)C(Cl)C=[N+]=[N-] + Cl	chlorination of a saturated carbon	-128	-125
CC(C=O)=[N+]=[N-] + [H][H] ⇌ CC(CO)=[N+]=[N-]	hydrogenation of the C=O bond	-33	2
CC(C=O)=[N+]=[N-] + C#N ⇌ CC(=[N+]=[N-])C(O)C#N	addition of hydrogen cyanide to the carbonyl group	-5	40
CC(C=O)=[N+]=[N-] + O ⇌ CC(=[N+]=[N-])C(O)O	hydration of the carbonyl group	15	61
CC(C=O)=[N+]=[N-] + NO ⇌ CC(C=NO)=[N+]=[N-] + O	oxime formation	-35	-29
CC(C=O)=[N+]=[N-] + CO ⇌ COC(O)C(C)=[N+]=[N-]	addition of methanol to the carbonyl group	-5	46
CC(C=O)=[N+]=[N-] + ClCl ⇌ [N-]=[N+]=C(C=O)CCl + Cl	chlorination of a saturated carbon	-111	-107
CC(C=O)=[N+]=[N-] + CN ⇌ CN=CC(C)=[N+]=[N-] + O	imine formation with methylamine	-10	-4
CC(C=O)=[N+]=[N-] + O ⇌ CC(O)C=O + N#N	exchange of diazo nitrogen for water	-213	-207